A relaxed molecule, computed positions (Å). Atoms in no particular order

atom x y z
C1 0.972 0.000 0.885
C2 0.904 -1.337 -2.490
O3 0.483 -3.139 -0.952
H4 -2.413 0.147 0.987
H5 0.444 2.960 2.469
H6 -0.108 -2.876 -3.613
C7 1.113 -2.143 -1.229
H8 -1.188 -1.797 -2.749
H9 -1.984 3.588 2.186
H10 3.070 -0.528 0.910
H11 -2.434 2.330 3.330
H12 -0.379 -1.237 -4.216
C13 0.213 2.027 1.973
C14 2.128 -0.791 0.430
H15 1.839 -1.364 -3.053
C16 1.243 1.202 1.545
H17 -3.155 2.348 1.725
N18 2.189 -1.704 -0.454
C19 -2.235 2.532 2.277
H20 -0.606 -1.319 0.231
C21 -1.386 0.453 1.134
C22 -1.119 1.663 1.775
H23 0.764 -0.295 -2.191
C24 -0.262 -1.841 -3.319
H25 2.272 1.495 1.713
C26 -0.362 -0.374 0.693

Bonds of each atom but hydrogen, with their lengths:
C1: C14 1.473, C16 1.398, C26 1.399
C2: C7 1.511, H15 1.092, H23 1.093, C24 1.517
O3: C7 1.211
C7: C2 1.511, O3 1.211, N18 1.397
C13: H5 1.082, C16 1.387, C22 1.395
C14: C1 1.473, H10 1.089, N18 1.272
C16: C1 1.398, C13 1.387, H25 1.083
N18: C7 1.397, C14 1.272
C19: H9 1.089, H11 1.091, H17 1.089, C22 1.501
C21: H4 1.082, C22 1.395, C26 1.388
C22: C13 1.395, C19 1.501, C21 1.395
C24: C2 1.517, H6 1.087, H8 1.088, H12 1.088
C26: C1 1.399, H20 1.080, C21 1.388

Double bonds: O3=C7, C14=N18
Aromatic bonds: C1:C16, C1:C26, C13:C16, C13:C22, C21:C22, C21:C26

SMILES: CCC(=O)/N=C\c1ccc(C)cc1

Atoms in the order of the SMILES: C24, C2, C7, O3, N18, C14, C1, C26, C21, C22, C19, C13, C16